# Effects of one substituent (calculated, isolated molecules, 298.15 K, ±0.6 kcal/mol)

## Bond dissociation enthalpy

| substituent | molecule | product | bond dissociation enthalpy (kcal/mol) |
| --- | --- | --- | --- |
| cyclopropyl | OCc1ccc2ccc(C3CC3)cc2n1 | OCc1[c]cc2ccc(C3CC3)cc2n1 + [H] | 113.3 |
| H | OCc1ccc2ccccc2n1 | OCc1[c]cc2ccccc2n1 + [H] | 113.4 |
| isopropyl | CC(C)c1ccc2ccc(CO)nc2c1 | CC(C)c1ccc2c[c]c(CO)nc2c1 + [H] | 113.5 |
| methyl | Cc1ccc2ccc(CO)nc2c1 | Cc1ccc2c[c]c(CO)nc2c1 + [H] | 113.5 |
| phenyl | OCc1ccc2ccc(-c3ccccc3)cc2n1 | OCc1[c]cc2ccc(-c3ccccc3)cc2n1 + [H] | 113.5 |
| vinyl | C=Cc1ccc2ccc(CO)nc2c1 | C=Cc1ccc2c[c]c(CO)nc2c1 + [H] | 113.5 |
| hydroxymethyl | OCc1ccc2ccc(CO)nc2c1 | OCc1ccc2c[c]c(CO)nc2c1 + [H] | 113.5 |
| acetyl | CC(=O)c1ccc2ccc(CO)nc2c1 | CC(=O)c1ccc2c[c]c(CO)nc2c1 + [H] | 113.5 |
| trifluoromethyl | OCc1ccc2ccc(C(F)(F)F)cc2n1 | OCc1[c]cc2ccc(C(F)(F)F)cc2n1 + [H] | 113.6 |
| dimethylamino | CN(C)c1ccc2ccc(CO)nc2c1 | CN(C)c1ccc2c[c]c(CO)nc2c1 + [H] | 113.6 |
| mercapto | OCc1ccc2ccc(S)cc2n1 | OCc1[c]cc2ccc(S)cc2n1 + [H] | 113.7 |
| cyano | N#Cc1ccc2ccc(CO)nc2c1 | N#Cc1ccc2c[c]c(CO)nc2c1 + [H] | 113.7 |

## Deprotonation enthalpy

| substituent | molecule | product | deprotonation enthalpy (kcal/mol) |
| --- | --- | --- | --- |
| cyano | N#CCC(=N)OCC=O | N#CCC(=N)O[CH-]C=O | 344.3 |
| nitro | N=C(C[N+](=O)[O-])OCC=O | N=C(C[N+](=O)[O-])O[CH-]C=O | 346.0 |
| trimethylsilyl | C[Si](C)(C)CC(=N)OCC=O | C[Si](C)(C)CC(=N)O[CH-]C=O | 351.0 |
| oxiranyl | N=C(CC1CO1)OCC=O | N=C(CC1CO1)O[CH-]C=O | 352.9 |
| 2-thienyl | N=C(Cc1cccs1)OCC=O | N=C(Cc1cccs1)O[CH-]C=O | 353.8 |
| H | CC(=N)OCC=O | CC(=N)O[CH-]C=O | 356.0 |

## Oxime formation with NO

| substituent | molecule | product | reaction enthalpy (kcal/mol) |
| --- | --- | --- | --- |
| trifluoromethoxy | CC(=O)OCC(CC=O)OC(F)(F)F | CC(=O)OCC(CC=NO)OC(F)(F)F + O | -14.2 |
| phenoxy | CC(=O)OCC(CC=O)Oc1ccccc1 | CC(=O)OCC(CC=NO)Oc1ccccc1 + O | -13.4 |
| dihydroxyboryl | CC(=O)OCC(CC=O)B(O)O | CC(=O)OCC(CC=NO)B(O)O + O | -12.9 |
| methoxy | COC(CC=O)COC(C)=O | COC(CC=NO)COC(C)=O + O | -12.3 |
| H | CC(=O)OCCCC=O | CC(=O)OCCCC=NO + O | -12.1 |
| 2-thienyl | CC(=O)OCC(CC=O)c1cccs1 | CC(=O)OCC(CC=NO)c1cccs1 + O | -12.0 |
| acetamido | CC(=O)NC(CC=O)COC(C)=O | CC(=O)NC(CC=NO)COC(C)=O + O | -10.8 |